Calculated conformers of CC(=O)C[C@@H](CC=O)C1CCC1 (isolated molecules, atoms numbered as in the SMILES, hydrogens last, from a machine-learned potential, ±0.1 kcal/mol)

| conformer | shape | energy above the lowest (kcal/mol) |
| --- | --- | --- |
| 1 | C1-C2-C4-C5 -173°; C2-C4-C5-C6 62°; C4-C5-C6-C7 59°; C5-C6-C7-O8 -2°; C4-C5-C9-C10 171° | 0.00 |
| 2 | C1-C2-C4-C5 -176°; C2-C4-C5-C6 -61°; C4-C5-C6-C7 -64°; C5-C6-C7-O8 -2°; C4-C5-C9-C10 166° | 0.10 |
| 3 | C1-C2-C4-C5 158°; C2-C4-C5-C6 158°; C4-C5-C6-C7 -68°; C5-C6-C7-O8 107°; C4-C5-C9-C10 173° | 1.06 |
| 4 | C1-C2-C4-C5 -157°; C2-C4-C5-C6 81°; C4-C5-C6-C7 -57°; C5-C6-C7-O8 102°; C4-C5-C9-C10 70° | 1.10 |
| 5 | C1-C2-C4-C5 153°; C2-C4-C5-C6 155°; C4-C5-C6-C7 60°; C5-C6-C7-O8 -2°; C4-C5-C9-C10 174° | 1.34 |